Calculated tautomeric equilibria (isolated molecules, 298.15 K, ±1.2 to 3 kJ/mol)

tautomer A: tautomer B; ΔH (A to B) (kJ/mol); ΔG (A to B) (kJ/mol); B at equilibrium (%)
CC(O)=C(C=O)C=CN(C)C: CC(=O)C(C=O)C=CN(C)C; 21; 16; <1
CC(=O)C(C=CN(C)C)=CO: CC(=O)C(C=O)C=CN(C)C; 24; 18; <1
C=C(O)C(C=O)C=CN(C)C: CC(=O)C(C=O)C=CN(C)C; -45; -50; >99
C=C(O)C(C=CN(C)C)=CO: CC(=O)C(C=O)C=CN(C)C; -56; -62; >99
C=C(O)Oc1cnccc1C(C)=O: CC(=O)Oc1cnccc1C(C)=O; -103; -107; >99
C=C(O)Oc1cnccc1C(=C)O: CC(=O)Oc1cnccc1C(C)=O; -152; -157; >99
C=C(O)c1ccncc1OC(C)=O: CC(=O)Oc1cnccc1C(C)=O; -43; -45; >99
N#CCC=C(O)OCc1ccc([N+](=O)[O-])cc1: N#CCCC(=O)OCc1ccc([N+](=O)[O-])cc1; -106; -106; >99
C#CCC(=C(O)NC=C(O)O)C(C)C: C#CCC(C(=O)NCC(=O)O)C(C)C; -212; -213; >99
C#CCC(C(O)=NC=C(O)O)C(C)C: C#CCC(C(=O)NCC(=O)O)C(C)C; -137; -140; >99
C#CCC(C(=O)NC=C(O)O)C(C)C: C#CCC(C(=O)NCC(=O)O)C(C)C; -81; -85; >99
C#CCC(=C(O)NCC(=O)O)C(C)C: C#CCC(C(=O)NCC(=O)O)C(C)C; -118; -120; >99
C=C(O)NN1CCN([N+](=O)[O-])CC1: CC(=O)NN1CCN([N+](=O)[O-])CC1; -89; -93; >99
CC(O)=NN1CCN([N+](=O)[O-])CC1: CC(=O)NN1CCN([N+](=O)[O-])CC1; -14; -18; >99
NC(S)=CCCl: NC(=S)CCCl; -57; -57; >99
N=C(S)CCCl: NC(=S)CCCl; -36; -33; >99
C=C(C(C)=O)c1nc(SC)n[nH]1: C=C(C(C)=O)c1nnc(SC)[nH]1; 22; 20; <1
CSC1=NC(=C(C)C(C)=O)N=N1: C=C(C(C)=O)c1nnc(SC)[nH]1; -71; -70; >99
C=C(O)C(=C)c1n[nH]c(SC)n1: C=C(C(C)=O)c1nnc(SC)[nH]1; -38; -40; >99
C=C(C(C)=O)c1n[nH]c(SC)n1: C=C(C(C)=O)c1nnc(SC)[nH]1; 2; 3; 25
CC(O)=CC(O)Cl: CC(=O)CC(O)Cl; -44; -44; >99
C=C(O)CC(O)Cl: CC(=O)CC(O)Cl; -52; -54; >99